**Tautomers (calculated, isolated molecules, 298.15 K, from a machine-learned potential, ±0.7 kcal/mol)**

| tautomer A | tautomer B | ΔH (A to B) (kcal/mol) | ΔG (A to B) (kcal/mol) | B at equilibrium (%) |
| --- | --- | --- | --- | --- |
| COC1CC(O)CCC([Si](C)(C)C[N+](=O)[O-])C1 | COC1CC(O)CCC([Si](C)(C)C=[N+]([O-])O)C1 | 11.7 | 10.5 | <1 |